## Calculated geometry of C=C/C=C(\CC)C(=O)CN, C8H13NO (gas phase, Å, at the energy minimum)

Rotational constants (GHz): 1.670, 0.846, 0.592

23
C=C/C=C(\CC)C(=O)CN
C 0.6965 -1.6030 1.6614
C -0.0686 -0.9865 0.5948
H -0.0178 -3.5641 1.3440
H -2.4218 -0.6639 -0.9951
H 0.1927 2.2974 0.9848
H 2.6921 0.6805 0.2832
H 1.3502 -0.9771 2.2538
H -3.0632 1.1594 -2.4015
C 0.6251 -2.9152 1.9242
O -0.8371 1.9813 -1.2043
H -1.8331 0.8906 -3.3926
H 1.2022 -3.3650 2.7180
H 1.9459 1.9109 -0.7412
H 2.6695 2.3690 0.8003
H -0.6817 -1.6697 0.0191
C -0.0642 0.3250 0.2725
C -1.7284 -0.1728 -1.6799
H 0.9138 1.0737 2.0176
N -2.4760 0.4209 -2.7678
H -1.0836 -0.9586 -2.0770
C 0.7554 1.3654 0.9806
C 2.0988 1.5949 0.2892
C -0.8668 0.8070 -0.8841